## Electron affinities of radicals (computed, gas phase, 298.15 K, from a machine-learned potential, ±0.6 kcal/mol)

radical,anion,electron affinity (kcal/mol)
COC(=O)c1ccc2c(c1)[N]C(C#N)=N2,COC(=O)c1ccc2nc(C#N)[n-]c2c1,96.4
COC(=O)C1=Nc2ccc(C(=O)OC)cc2[N]1,COC(=O)c1ccc2nc(C(=O)OC)[n-]c2c1,88.6
COC(=O)c1ccc2c(c1)[N]C(C(C)(C)C)=N2,COC(=O)c1ccc2nc(C(C)(C)C)[n-]c2c1,79.5